Enthalpies of isomers, calculated (gas phase, 298.15 K)

C8H17OP (±0.8 kJ/mol)

{"isomer": "CC(C)[C@@H](O)/C=C\\P(C)C", "enthalpy_above_the_lowest_of_these_kj_per_mol": 2.4}
{"isomer": "CC(C)[C@@H](O)/C=C/P(C)C", "enthalpy_above_the_lowest_of_these_kj_per_mol": 0.0}

C7H8O4 (±0.9 kJ/mol)

{"isomer": "CC(=O)CC(=O)/C=C\\C(=O)O", "enthalpy_above_the_lowest_of_these_kj_per_mol": 12.8}
{"isomer": "CC(=O)CC(=O)/C=C/C(=O)O", "enthalpy_above_the_lowest_of_these_kj_per_mol": 0.0}

C7H12N2O4 (±1 kJ/mol)

{"isomer": "COC(=O)C/N=C(/CC(N)=O)OC", "enthalpy_above_the_lowest_of_these_kj_per_mol": 0.3}
{"isomer": "COC(=O)C/N=C(\\CC(N)=O)OC", "enthalpy_above_the_lowest_of_these_kj_per_mol": 0.0}

C12H10F3NO2 (±1.2 kJ/mol)

{"isomer": "NC(=O)/C=C\\C(=O)Cc1ccc(C(F)(F)F)cc1", "enthalpy_above_the_lowest_of_these_kj_per_mol": 10.0}
{"isomer": "NC(=O)/C=C/C(=O)Cc1ccc(C(F)(F)F)cc1", "enthalpy_above_the_lowest_of_these_kj_per_mol": 0.0}

C3H8BNO6 (±0.9 kJ/mol)

{"isomer": "O=[N+]([O-])[C@@H](O)[C@@H](O)CB(O)O", "enthalpy_above_the_lowest_of_these_kj_per_mol": 7.0}
{"isomer": "O=[N+]([O-])[C@@H](O)[C@H](O)CB(O)O", "enthalpy_above_the_lowest_of_these_kj_per_mol": 0.0}

C10H7N5O (±3 kJ/mol)

{"isomer": "C#CN(C(=O)c1ccccc1)c1nn[nH]n1", "enthalpy_above_the_lowest_of_these_kj_per_mol": 317.9}
{"isomer": "C(=N\\c1cc2c[nH]cc2cn1)/c1cnon1", "enthalpy_above_the_lowest_of_these_kj_per_mol": 274.4}
{"isomer": "N#Cc1cccc(NC(=O)c2cn[nH]n2)c1", "enthalpy_above_the_lowest_of_these_kj_per_mol": 41.3}
{"isomer": "N#Cc1ncc2nc3c(nc2c1O)CCN3", "enthalpy_above_the_lowest_of_these_kj_per_mol": 0.0}